Geometry and vibrations (computed, gas phase, Å, at the energy minimum)

**O=C(Cc1cnn[nH]1)c1ccc(/C=C/c2ccccc2)cc1, C18H15N3O**

37
O=C(Cc1cnn[nH]1)c1ccc(/C=C/c2ccccc2)cc1
O -0.073 -2.207 3.785
C -1.210 2.157 -4.515
H 0.917 0.456 4.667
C -0.555 -1.346 1.187
C 0.482 1.100 0.401
N 1.900 -2.688 7.213
H -0.962 -2.292 1.515
C -1.710 1.711 -6.832
H -1.001 2.871 -3.731
N 1.242 -2.223 6.144
C 0.760 0.611 1.670
H 2.314 -0.112 3.790
H -2.035 -0.351 -7.333
H -1.324 -0.791 -2.749
C 0.246 -0.621 2.076
C -1.059 0.253 -2.874
C 1.911 -1.216 5.541
H 1.371 1.203 2.337
C -1.802 0.354 -6.548
C 0.496 -1.192 3.425
C 3.033 -1.073 6.321
C -1.287 0.790 -4.216
H -1.452 -1.437 -0.740
N 2.991 -1.984 7.330
H -0.215 1.949 -1.970
C 1.444 -0.451 4.351
H 3.850 -0.383 6.218
C -0.822 -0.861 -0.078
C -1.417 2.610 -5.808
H -1.667 -1.156 -5.031
H 0.883 2.057 0.097
C -1.596 -0.099 -5.250
H 0.408 -2.671 5.803
H -1.871 2.069 -7.839
C -0.533 0.922 -1.835
C -0.299 0.371 -0.501
H -1.357 3.668 -6.021

Frequencies (harmonic, cm-1): 11, 19, 35, 39, 48, 70, 76, 108, 130, 148, 190, 240, 259, 286, 311, 322, 346, 408, 409, 449, 466, 493, 521, 567, 588, 627, 644, 647, 657, 687, 700, 732, 740, 754, 765, 816, 830, 839, 845, 851, 855, 879, 888, 931, 951, 980, 987, 988, 994, 1004, 1007, 1014, 1017, 1036, 1050, 1076, 1088, 1103, 1132, 1137, 1174, 1200, 1202, 1211, 1220, 1240, 1242, 1248, 1295, 1309, 1329, 1336, 1346, 1359, 1369, 1371, 1384, 1442, 1447, 1477, 1485, 1532, 1549, 1606, 1614, 1626, 1648, 1652, 1686, 1731, 3022, 3099, 3154, 3161, 3174, 3180, 3183, 3192, 3195, 3200, 3204, 3210, 3212, 3272, 3645
Zero-point energy: 183.3 kcal/mol
Entropy at 298.15 K (vibrations below 60 cm^-1 counted as 60): 588.2 J/(mol K)
Rotational constants (GHz): 1.626, 0.070, 0.068

**O=C(Cc1cnno1)n1cnc2ccccc21, C11H8N4O2**

25
O=C(Cc1cnno1)n1cnc2ccccc21
C 0.282 -0.938 3.566
H 1.914 -0.759 4.949
H -3.314 -0.619 -2.021
C -0.201 -0.732 2.280
C -2.839 -0.205 -2.886
O -1.462 0.700 -4.320
N -2.717 0.413 -4.960
O -1.564 -0.469 -0.342
N 2.654 0.787 0.647
H -1.201 -1.010 1.994
C 0.682 -0.146 1.381
H 1.989 1.125 -1.315
H -0.147 1.577 -2.193
H 0.458 0.004 -2.657
C 1.799 0.762 -0.319
H 3.461 0.292 3.299
C -1.594 0.301 -3.052
H -0.367 -1.392 4.302
C 1.985 0.222 1.737
C -0.393 0.513 -2.202
C 1.585 -0.576 3.936
C 2.454 0.009 3.028
N -3.471 -0.101 -4.107
C -0.556 0.032 -0.776
N 0.564 0.210 0.031

Frequencies (harmonic, cm-1): 26, 34, 78, 82, 96, 207, 222, 230, 250, 268, 326, 429, 432, 517, 534, 563, 592, 624, 630, 652, 661, 691, 730, 763, 781, 797, 827, 850, 857, 886, 893, 966, 969, 971, 990, 1000, 1030, 1046, 1104, 1120, 1162, 1173, 1215, 1229, 1246, 1247, 1303, 1328, 1338, 1372, 1389, 1440, 1448, 1467, 1489, 1514, 1560, 1628, 1639, 1659, 1783, 3046, 3087, 3191, 3205, 3217, 3249, 3259, 3334
Zero-point energy: 114.3 kcal/mol
Entropy at 298.15 K (vibrations below 60 cm^-1 counted as 60): 479.1 J/(mol K)
Rotational constants (GHz): 1.640, 0.218, 0.193

**O=C(Cc1cnoc1)C1CCCC1, C10H13NO2**

26
O=C(Cc1cnoc1)C1CCCC1
N -3.117 -3.067 -2.336
C -2.506 -2.278 -0.349
H -1.381 -2.643 -3.351
H -2.686 -2.060 0.686
H 0.651 -2.252 -0.755
H -0.519 2.392 1.053
C -1.442 -2.071 -1.166
C -1.901 -2.596 -2.407
H 2.483 2.747 1.436
H 0.051 1.479 -1.160
H 1.725 1.987 -0.970
H 0.852 0.404 2.465
C 1.590 0.796 1.766
H 0.238 -0.907 -1.775
C -0.103 -1.470 -0.903
C 0.001 -0.576 0.317
C 1.213 0.332 0.345
O -3.509 -2.867 -1.019
C 1.522 2.329 1.743
C 0.478 2.621 0.671
H 2.568 0.425 2.065
C 0.847 1.631 -0.430
O -0.839 -0.576 1.190
H 2.032 -0.183 -0.157
H 0.481 3.653 0.326
H 1.272 2.750 2.715

Frequencies (harmonic, cm-1): 20, 29, 41, 76, 127, 188, 259, 270, 290, 303, 340, 525, 555, 608, 631, 647, 668, 729, 836, 838, 866, 882, 892, 904, 917, 922, 928, 933, 953, 971, 1029, 1032, 1050, 1075, 1119, 1146, 1168, 1190, 1199, 1227, 1237, 1266, 1276, 1292, 1317, 1321, 1346, 1355, 1358, 1390, 1427, 1465, 1481, 1492, 1497, 1498, 1518, 1655, 1772, 3015, 3041, 3045, 3050, 3064, 3068, 3071, 3093, 3106, 3112, 3124, 3240, 3306
Zero-point energy: 136.8 kcal/mol
Entropy at 298.15 K (vibrations below 60 cm^-1 counted as 60): 453.4 J/(mol K)
Rotational constants (GHz): 2.423, 0.355, 0.345